**Heats of reaction, calculated (gas phase, 298.15 K, ±3 kJ/mol)**

reaction: type; reaction enthalpy (kJ/mol)
- CC(C)(C)CNC(=O)OCC(C)(C)C + O (water) -> CC(C)(C)CNC(=O)O + CC(C)(C)CO: hydrolysis of the C(=O)-O bond; 16.9
- CC(C)(C)CNC(=O)OCC(F)(F)F + O (water) -> CC(C)(C)CNC(=O)O + OCC(F)(F)F: hydrolysis of the C(=O)-O bond; 8.1
- CC(C)(C)CNC(=O)OCC(N)=O + O (water) -> CC(C)(C)CNC(=O)O + NC(=O)CO: hydrolysis of the C(=O)-O bond; 8.3
- CC(C)(C)CNC(=O)OCC1CC1 + [H][H] (hydrogen) -> CC(C)COC(=O)NCC(C)(C)C: opening of the three-membered ring with hydrogen; -159.1
- CC(C)(C)CNC(=O)OCCc1ccccc1 + ClCl (chlorine) -> CC(C)(C)CNC(=O)OC(Cl)Cc1ccccc1 + Cl (hydrogen chloride): chlorination of a saturated carbon; -134.2
- CC(C)(C)CNC(=O)OCCl + ClCl (chlorine) -> CC(C)(C)CNC(=O)OC(Cl)Cl + Cl (hydrogen chloride): chlorination of a saturated carbon; -107.1
- CC(C)(C)CNC(=O)OCF + C (methane) -> CC(C)C (isobutane) + CCNC(=O)OCF: exchange of groups with methane; 24.3
- CC(C)(C)CNC(=O)OCO + ClCl (chlorine) -> CC(C)(C)CNC(=O)OC(O)Cl + Cl (hydrogen chloride): chlorination of a saturated carbon; -129.3